Conformers (computed, gas phase, atoms numbered as in the SMILES, hydrogens last, ±0.1 kcal/mol)

CN(C)[P@H]Cc1ccc(F)cc1:

conformer: shape | energy above the lowest (kcal/mol)
1: C1-N2-P4-C5 -98°; N2-P4-C5-C6 68°; P4-C5-C6-C7 -112° | 0.00
2: C1-N2-P4-C5 -97°; N2-P4-C5-C6 -166°; P4-C5-C6-C7 98° | 0.71
3: C1-N2-P4-C5 -150°; N2-P4-C5-C6 71°; P4-C5-C6-C7 -93° | 0.79
4: C1-N2-P4-C5 67°; N2-P4-C5-C6 -166°; P4-C5-C6-C7 -76° | 0.85
5: C1-N2-P4-C5 -99°; N2-P4-C5-C6 -44°; P4-C5-C6-C7 -75° | 1.04

N#C[C@H]1C[C@H]1C(F)F:

1: C4-C5-C6-F7 159° | 0.00
2: C4-C5-C6-F7 -101° | 1.19
3: C4-C5-C6-F7 27° | 1.90

CO[C@](O)(C[S@@](C)=O)N(C)C:

1: C1-O2-C3-O4 -57°; O2-C3-O4-H15 -76°; O2-C3-C5-S6 69°; C3-C5-S6-C7 -77°; O2-C3-N9-C10 57°; hydrogen bond O4-H···O8 1.76 Å | 0.00
2: C1-O2-C3-O4 51°; O2-C3-O4-H15 -168°; O2-C3-C5-S6 -170°; C3-C5-S6-C7 -166°; O2-C3-N9-C10 -67°; hydrogen bond O4-H···O8 1.85 Å | 1.88
3: C1-O2-C3-O4 -54°; O2-C3-O4-H15 -161°; O2-C3-C5-S6 -173°; C3-C5-S6-C7 -161°; O2-C3-N9-C10 -95°; hydrogen bond O4-H···O8 1.82 Å | 2.88
4: C1-O2-C3-O4 -54°; O2-C3-O4-H15 -148°; O2-C3-C5-S6 -180°; C3-C5-S6-C7 -163°; O2-C3-N9-C10 -161°; hydrogen bond O4-H···O8 1.84 Å | 3.36
5: C1-O2-C3-O4 -15°; O2-C3-O4-H15 -71°; O2-C3-C5-S6 65°; C3-C5-S6-C7 -84°; O2-C3-N9-C10 -172°; hydrogen bond O4-H···O8 1.77 Å | 4.23

C[S@](=O)C(=O)CC(=O)CCO:

1: C1-S2-C4-O5 -62°; S2-C4-C6-C7 -72°; C4-C6-C7-O8 -20°; C6-C7-C9-C10 -88°; C7-C9-C10-O11 66°; hydrogen bond O11-H···O3 1.85 Å | 0.00
2: C1-S2-C4-O5 -63°; S2-C4-C6-C7 -72°; C4-C6-C7-O8 -22°; C6-C7-C9-C10 -76°; C7-C9-C10-O11 -63°; hydrogen bond O11-H···O3 1.90 Å | 0.96
3: C1-S2-C4-O5 -62°; S2-C4-C6-C7 -63°; C4-C6-C7-O8 -39°; C6-C7-C9-C10 -176°; C7-C9-C10-O11 -64°; hydrogen bond O11-H···O8 2.19 Å | 2.12
4: C1-S2-C4-O5 -39°; S2-C4-C6-C7 -110°; C4-C6-C7-O8 -81°; C6-C7-C9-C10 -107°; C7-C9-C10-O11 58°; hydrogen bond O11-H···O3 1.84 Å | 3.56

COC(=O)/C=C\C(=O)CN:

1: C1-O2-C3-O4 0°; O2-C3-C5-C6 179°; C5-C6-C7-O8 -107°; C6-C7-C9-N10 -160°; C7-C9-N10-H18 -48° | 0.00
2: C1-O2-C3-O4 0°; O2-C3-C5-C6 -179°; C5-C6-C7-O8 105°; C6-C7-C9-N10 165°; C7-C9-N10-H18 47° | 0.00
3: C1-O2-C3-O4 1°; O2-C3-C5-C6 170°; C5-C6-C7-O8 -96°; C6-C7-C9-N10 -16°; C7-C9-N10-H18 166° | 1.63

CCOc1ccccc1S(=O)(=O)c1n[nH]c(OC(F)(F)F)n1:

1: C1-C2-O3-C4 179°; C2-O3-C4-C5 3°; C8-C9-S10-O11 -121°; C9-S10-C13-N14 137°; N15-C16-O17-C18 -175° | 0.00
2: C1-C2-O3-C4 -179°; C2-O3-C4-C5 -4°; C8-C9-S10-O11 -11°; C9-S10-C13-N14 -135°; N15-C16-O17-C18 177° | 0.01
3: C1-C2-O3-C4 -169°; C2-O3-C4-C5 -80°; C8-C9-S10-O11 124°; C9-S10-C13-N14 -132°; N15-C16-O17-C18 -180° | 0.43
4: C1-C2-O3-C4 -171°; C2-O3-C4-C5 -80°; C8-C9-S10-O11 123°; C9-S10-C13-N14 -133°; N15-C16-O17-C18 173° | 0.45
5: C1-C2-O3-C4 177°; C2-O3-C4-C5 5°; C8-C9-S10-O11 -122°; C9-S10-C13-N14 -50°; N15-C16-O17-C18 174° | 0.49